Reaction enthalpies from bond strengths, computed (gas phase, 298.15 K, bond dissociation enthalpies in kJ/mol, machine-learned potential, ±2 kJ/mol)

CC(=O)NCC(=O)CC#N + N -> N#CCN + CC(=O)NCC=O; broken C-C in CC(=O)NCC(=O)CC#N 320, N-H in N 449; formed C-N in N#CCN 326, C-H in CC(=O)NCC=O 382; ΔH 769 - 708 = 61 kJ/mol